Effects of one substituent, computed (isolated molecules, 298.15 K, machine-learned potential, ±2 kJ/mol)

Bond dissociation enthalpy:

substituent,molecule,product,bond dissociation enthalpy (kJ/mol)
phenyl,NN1CCC(c2ccccc2)CC1=O,NN1[CH]CC(c2ccccc2)CC1=O + [H],382
ethyl,CCC1CCN(N)C(=O)C1,CCC1C[CH]N(N)C(=O)C1 + [H],383
methoxycarbonyl,COC(=O)C1CCN(N)C(=O)C1,COC(=O)C1C[CH]N(N)C(=O)C1 + [H],383
tert-butyl,CC(C)(C)C1CCN(N)C(=O)C1,CC(C)(C)C1C[CH]N(N)C(=O)C1 + [H],383
trifluoromethyl,NN1CCC(C(F)(F)F)CC1=O,NN1[CH]CC(C(F)(F)F)CC1=O + [H],384

substituent,molecule,product,bond dissociation enthalpy (kJ/mol)
tert-butyl,CC(C)c1cocc1C(C)(C)C,CC(C)c1co[c]c1C(C)(C)C + [H],498
methoxycarbonyl,COC(=O)c1cocc1C(C)C,COC(=O)c1[c]occ1C(C)C + [H],503
methoxy,COc1cocc1C(C)C,COc1[c]occ1C(C)C + [H],503
hydroxy,CC(C)c1cocc1O,CC(C)c1co[c]c1O + [H],503
acetoxy,CC(=O)Oc1cocc1C(C)C,CC(=O)Oc1[c]occ1C(C)C + [H],505

Deprotonation enthalpy:

substituent,molecule,product,deprotonation enthalpy (kJ/mol)
formyl,O=CCNc1cccc(CO)c1,O=C[CH-]Nc1cccc(CO)c1,1463
carboxy,O=C(O)CNc1cccc(CO)c1,O=C(O)[CH-]Nc1cccc(CO)c1,1492
methylsulfonyl,CS(=O)(=O)CNc1cccc(CO)c1,CS(=O)(=O)[CH-]Nc1cccc(CO)c1,1494
methoxycarbonyl,COC(=O)CNc1cccc(CO)c1,COC(=O)[CH-]Nc1cccc(CO)c1,1504
cyano,N#CCNc1cccc(CO)c1,N#C[CH-]Nc1cccc(CO)c1,1505